Proton affinities, calculated (gas phase, 298.15 K, from a machine-learned potential, ±0.5 kcal/mol)

C=COCc1ccco1

ion formed	atom	proton affinity (kcal/mol)
C=C[OH+]Cc1ccco1	O	190.3

N#Cc1ccc(C#N)o1

ion formed	atom	proton affinity (kcal/mol)
N#Cc1ccc(C#[NH+])o1	N	180.2